Calculated dissociation curves of nitromethane, C[N+](=O)[O-] and indole, c1ccc2[nH]ccc2c1, N···N (gas phase, molecules kept rigid in the shapes that they have in contact, zero with the same shapes far apart, ±0.4 kJ/mol):

distance (Å)  interaction energy (kJ/mol)
2.65          -15
2.85          -28
3.05          -31
3.25          -29
3.45          -26
3.75          -21
4.05          -16
4.55          -11
5.05          -7
6.05          -4
7.05          -2
9.05          -1